Computed conformers (isolated molecules, atoms numbered as in the SMILES, hydrogens last, ±0.004 eV)

CCOCc1nncc(N)n1

{"conformer": "1", "shape": "C1-C2-O3-C4 -177°; C2-O3-C4-C5 -71°; O3-C4-C5-N6 105°; C8-C9-N10-H20 170°", "delta_e_ev": 0.000}
{"conformer": "2", "shape": "C1-C2-O3-C4 -177°; C2-O3-C4-C5 -74°; O3-C4-C5-N6 100°; C8-C9-N10-H20 -18°", "delta_e_ev": 0.000}
{"conformer": "3", "shape": "C1-C2-O3-C4 179°; C2-O3-C4-C5 178°; O3-C4-C5-N6 111°; C8-C9-N10-H20 -20°", "delta_e_ev": 0.022}
{"conformer": "4", "shape": "C1-C2-O3-C4 175°; C2-O3-C4-C5 74°; O3-C4-C5-N6 88°; C8-C9-N10-H20 -169°", "delta_e_ev": 0.044}
{"conformer": "5", "shape": "C1-C2-O3-C4 81°; C2-O3-C4-C5 78°; O3-C4-C5-N6 -102°; C8-C9-N10-H20 18°", "delta_e_ev": 0.046}

C[C@@H](O)C[C@@H]1CCN[C@@H](P(C)C)S[C@H]1C(F)(F)F

{"conformer": "1", "shape": "C1-C2-O3-H23 60°; C1-C2-C4-C5 -177°; C2-C4-C5-C6 -70°; N8-C9-P10-C11 49°; S13-C14-C15-F16 -170°", "delta_e_ev": 0.000}
{"conformer": "2", "shape": "C1-C2-O3-H23 -54°; C1-C2-C4-C5 -177°; C2-C4-C5-C6 -58°; N8-C9-P10-C11 -71°; S13-C14-C15-F16 177°", "delta_e_ev": 0.037}
{"conformer": "3", "shape": "C1-C2-O3-H23 -54°; C1-C2-C4-C5 70°; C2-C4-C5-C6 -169°; N8-C9-P10-C11 -73°; S13-C14-C15-F16 -173°", "delta_e_ev": 0.051}
{"conformer": "4", "shape": "C1-C2-O3-H23 52°; C1-C2-C4-C5 158°; C2-C4-C5-C6 -171°; N8-C9-P10-C11 45°; S13-C14-C15-F16 81°", "delta_e_ev": 0.062}
{"conformer": "5", "shape": "C1-C2-O3-H23 -179°; C1-C2-C4-C5 -180°; C2-C4-C5-C6 -57°; N8-C9-P10-C11 -71°; S13-C14-C15-F16 176°", "delta_e_ev": 0.063}

C[C@@H](O)C[C@@H]1CCN[C@H](P(C)C)S[C@H]1C(F)(F)F

{"conformer": "1", "shape": "C1-C2-O3-H23 66°; C1-C2-C4-C5 178°; C2-C4-C5-C6 -79°; N8-C9-P10-C11 -53°; S13-C14-C15-F16 62°", "delta_e_ev": 0.000}
{"conformer": "2", "shape": "C1-C2-O3-H23 52°; C1-C2-C4-C5 163°; C2-C4-C5-C6 -159°; N8-C9-P10-C11 63°; S13-C14-C15-F16 -47°", "delta_e_ev": 0.010}
{"conformer": "3", "shape": "C1-C2-O3-H23 51°; C1-C2-C4-C5 158°; C2-C4-C5-C6 -170°; N8-C9-P10-C11 68°; S13-C14-C15-F16 78°", "delta_e_ev": 0.016}
{"conformer": "4", "shape": "C1-C2-O3-H23 -51°; C1-C2-C4-C5 -171°; C2-C4-C5-C6 -53°; N8-C9-P10-C11 171°; S13-C14-C15-F16 -51°", "delta_e_ev": 0.048}
{"conformer": "5", "shape": "C1-C2-O3-H23 -54°; C1-C2-C4-C5 70°; C2-C4-C5-C6 -164°; N8-C9-P10-C11 -49°; S13-C14-C15-F16 -166°", "delta_e_ev": 0.066}

O[C@@H](c1nnc2ccncc2n1)N1CC[C@@H]2OCC[C@@H]2C1

{"conformer": "1", "shape": "H22-O1-C2-C3 -23°; O1-C2-C3-N4 -159°; O1-C2-N13-C14 -61°; C2 on N13 axial; O17 on C16 axial; C19 on C20 equatorial; hydrogen bond O1-H···N12 2.09 Å", "delta_e_ev": 0.000}
{"conformer": "2", "shape": "H22-O1-C2-C3 -59°; O1-C2-C3-N4 45°; O1-C2-N13-C14 62°; C2 on N13 axial; O17 on C16 axial; C19 on C20 equatorial", "delta_e_ev": 0.026}
{"conformer": "3", "shape": "H22-O1-C2-C3 -18°; O1-C2-C3-N4 -162°; O1-C2-N13-C14 159°; C2 on N13 equatorial; O17 on C16 equatorial; C19 on C20 axial; hydrogen bond O1-H···N12 2.07 Å", "delta_e_ev": 0.026}
{"conformer": "4", "shape": "H22-O1-C2-C3 -23°; O1-C2-C3-N4 -158°; O1-C2-N13-C14 -58°; hydrogen bond O1-H···N12 2.11 Å", "delta_e_ev": 0.068}

O[C@@H](c1nnc2ccncc2n1)N1CC[C@H]2OCC[C@@H]2C1

{"conformer": "1", "shape": "H22-O1-C2-C3 -24°; O1-C2-C3-N4 -160°; O1-C2-N13-C14 70°; C2 on N13 equatorial; O17 on C16 equatorial; C19 on C20 equatorial; hydrogen bond O1-H···N12 2.10 Å", "delta_e_ev": 0.000}
{"conformer": "2", "shape": "H22-O1-C2-C3 -20°; O1-C2-C3-N4 -160°; O1-C2-N13-C14 -68°; C2 on N13 equatorial; O17 on C16 equatorial; C19 on C20 equatorial; hydrogen bond O1-H···N12 2.08 Å", "delta_e_ev": 0.062}
{"conformer": "3", "shape": "H22-O1-C2-C3 -54°; O1-C2-C3-N4 45°; O1-C2-N13-C14 -178°; C2 on N13 equatorial; O17 on C16 equatorial; C19 on C20 equatorial", "delta_e_ev": 0.065}
{"conformer": "4", "shape": "H22-O1-C2-C3 -25°; O1-C2-C3-N4 27°; O1-C2-N13-C14 -68°; C2 on N13 equatorial; O17 on C16 equatorial; C19 on C20 equatorial; hydrogen bond O1-H···N4 2.06 Å", "delta_e_ev": 0.065}
{"conformer": "5", "shape": "H22-O1-C2-C3 -55°; O1-C2-C3-N4 -135°; O1-C2-N13-C14 -173°; C2 on N13 equatorial; O17 on C16 equatorial; C19 on C20 equatorial", "delta_e_ev": 0.070}

O[C@@H](c1nnc2ccncc2n1)N1CC[C@H]2OCC[C@H]2C1

{"conformer": "1", "shape": "H22-O1-C2-C3 -30°; O1-C2-C3-N4 26°; O1-C2-N13-C14 69°; C2 on N13 equatorial; O17 on C16 equatorial; C19 on C20 axial; hydrogen bond O1-H···N4 2.10 Å", "delta_e_ev": 0.000}
{"conformer": "2", "shape": "H22-O1-C2-C3 -21°; O1-C2-C3-N4 -160°; O1-C2-N13-C14 78°; C2 on N13 axial; O17 on C16 axial; C19 on C20 equatorial; hydrogen bond O1-H···N12 2.08 Å", "delta_e_ev": 0.031}
{"conformer": "3", "shape": "H22-O1-C2-C3 -56°; O1-C2-C3-N4 48°; O1-C2-N13-C14 -176°; C2 on N13 equatorial; O17 on C16 equatorial; C19 on C20 axial", "delta_e_ev": 0.056}
{"conformer": "4", "shape": "H22-O1-C2-C3 -60°; O1-C2-C3-N4 46°; O1-C2-N13-C14 -172°; C2 on N13 axial; O17 on C16 axial; C19 on C20 equatorial", "delta_e_ev": 0.065}
{"conformer": "5", "shape": "H22-O1-C2-C3 -55°; O1-C2-C3-N4 -135°; O1-C2-N13-C14 -174°; C2 on N13 equatorial; O17 on C16 equatorial; C19 on C20 axial", "delta_e_ev": 0.065}